# Effects of one substituent (calculated, gas phase, 298.15 K, ±1.8 kJ/mol)

## Addition of methanol to the carbonyl group with CO

substituent: molecule; product; reaction enthalpy (kJ/mol)
fluoro: NCC(=O)CF; COC(O)(CN)CF; -56
mercapto: NCC(=O)CS; COC(O)(CN)CS; -54
vinyl: C=CCC(=O)CN; C=CCC(O)(CN)OC; -53
methylsulfonyl: CS(=O)(=O)CC(=O)CN; COC(O)(CN)CS(C)(=O)=O; -53
carboxy: NCC(=O)CC(=O)O; COC(O)(CN)CC(=O)O; -52
acetamido: CC(=O)NCC(=O)CN; COC(O)(CN)CNC(C)=O; -52
amino: NCC(=O)CN; COC(O)(CN)CN; -51
dimethylamino: CN(C)CC(=O)CN; COC(O)(CN)CN(C)C; -50
H: CC(=O)CN; COC(C)(O)CN; -50
methyl: CCC(=O)CN; CCC(O)(CN)OC; -48
aminomethyl: NCCC(=O)CN; COC(O)(CN)CCN; -46
methylthio: CSCC(=O)CN; COC(O)(CN)CSC; -42

## Bond dissociation enthalpy

substituent: molecule; product; bond dissociation enthalpy (kJ/mol)
bromo: O=C(NCBr)c1cccc([N+](=O)[O-])c1; O=[C]c1cccc([N+](=O)[O-])c1 + [NH]CBr; 405
mercapto: O=C(NCS)c1cccc([N+](=O)[O-])c1; O=[C]c1cccc([N+](=O)[O-])c1 + [NH]CS; 408
ethynyl: C#CCNC(=O)c1cccc([N+](=O)[O-])c1; C#CC[NH] + O=[C]c1cccc([N+](=O)[O-])c1; 408
trifluoromethyl: O=C(NCC(F)(F)F)c1cccc([N+](=O)[O-])c1; O=[C]c1cccc([N+](=O)[O-])c1 + [NH]CC(F)(F)F; 409
methylthio: CSCNC(=O)c1cccc([N+](=O)[O-])c1; CSC[NH] + O=[C]c1cccc([N+](=O)[O-])c1; 409
ethyl: CCCNC(=O)c1cccc([N+](=O)[O-])c1; CCC[NH] + O=[C]c1cccc([N+](=O)[O-])c1; 410
amino: NCNC(=O)c1cccc([N+](=O)[O-])c1; [NH]CN + O=[C]c1cccc([N+](=O)[O-])c1; 410
cyclopropyl: O=C(NCC1CC1)c1cccc([N+](=O)[O-])c1; O=[C]c1cccc([N+](=O)[O-])c1 + [NH]CC1CC1; 410
methylsulfonyl: CS(=O)(=O)CNC(=O)c1cccc([N+](=O)[O-])c1; CS(=O)(=O)C[NH] + O=[C]c1cccc([N+](=O)[O-])c1; 412
formyl: O=CCNC(=O)c1cccc([N+](=O)[O-])c1; [NH]CC=O + O=[C]c1cccc([N+](=O)[O-])c1; 412
acetyl: CC(=O)CNC(=O)c1cccc([N+](=O)[O-])c1; CC(=O)C[NH] + O=[C]c1cccc([N+](=O)[O-])c1; 414
aminomethyl: NCCNC(=O)c1cccc([N+](=O)[O-])c1; [NH]CCN + O=[C]c1cccc([N+](=O)[O-])c1; 415

## Deprotonation enthalpy

substituent: molecule; product; deprotonation enthalpy (kJ/mol)
nitro: O=[N+]([O-])COCO; O=[N+]([O-])[CH-]OCO; 1448
formyl: O=CCOCO; O=C[CH-]OCO; 1454
acetyl: CC(=O)COCO; CC(=O)[CH-]OCO; 1469
carboxy: O=C(O)COCO; O=C(O)[CH-]OCO; 1493
methoxycarbonyl: COC(=O)COCO; COC(=O)[CH-]OCO; 1509
methylsulfonyl: CS(=O)(=O)COCO; CS(=O)(=O)[CH-]OCO; 1512
carbamoyl: NC(=O)COCO; NC(=O)[CH-]OCO; 1523
cyano: N#CCOCO; N#C[CH-]OCO; 1541